# Conformers of CCC[Si](C)(C)[C@@]1(OCC)SC[C@](S)(OC(F)(F)F)C[C@@H]1F (computed, gas phase, atoms numbered as in the SMILES, hydrogens last, from a machine-learned potential, ±0.4 kJ/mol)

conformer	shape	energy above the lowest (kJ/mol)
1	C1-C2-C3-Si4 -180°; C2-C3-Si4-C5 31°; C3-Si4-C7-O8 -90°; Si4-C7-O8-C9 61°; C7-O8-C9-C10 -177°; Si4 on C7 equatorial; O8 on C7 axial; S14 on C13 axial; O15 on C13 equatorial; F22 on C21 equatorial	0.00
2	C1-C2-C3-Si4 63°; C2-C3-Si4-C5 -90°; C3-Si4-C7-O8 -80°; Si4-C7-O8-C9 70°; C7-O8-C9-C10 -102°; Si4 on C7 equatorial; O8 on C7 axial; S14 on C13 axial; O15 on C13 equatorial; F22 on C21 equatorial	14.98
3	C1-C2-C3-Si4 -174°; C2-C3-Si4-C5 61°; C3-Si4-C7-O8 -151°; Si4-C7-O8-C9 -51°; C7-O8-C9-C10 -124°; Si4 on C7 equatorial; O8 on C7 axial; S14 on C13 axial; O15 on C13 equatorial; F22 on C21 equatorial	19.43
4	C1-C2-C3-Si4 74°; C2-C3-Si4-C5 179°; C3-Si4-C7-O8 -55°; Si4-C7-O8-C9 -54°; C7-O8-C9-C10 -175°; Si4 on C7 equatorial; O8 on C7 axial; S14 on C13 axial; O15 on C13 equatorial; F22 on C21 equatorial	21.74
5	C1-C2-C3-Si4 -57°; C2-C3-Si4-C5 74°; C3-Si4-C7-O8 -157°; Si4-C7-O8-C9 -60°; C7-O8-C9-C10 -178°; Si4 on C7 equatorial; O8 on C7 axial; S14 on C13 axial; O15 on C13 equatorial; F22 on C21 equatorial	22.43